Effects of one substituent (computed, gas phase, 298.15 K, from a machine-learned potential, ±0.5 kcal/mol):

Bond dissociation enthalpy:

| substituent | molecule | product | bond dissociation enthalpy (kcal/mol) |
| --- | --- | --- | --- |
| hydroxy | O=C(OCO)c1cccc(O)c1 | O=C(OCO)c1cc[c]c(O)c1 + [H] | 113.9 |
| acetyl | CC(=O)c1cccc(C(=O)OCO)c1 | CC(=O)c1[c]ccc(C(=O)OCO)c1 + [H] | 112.6 |
| nitro | O=C(OCO)c1cccc([N+](=O)[O-])c1 | O=C(OCO)c1cc[c]c([N+](=O)[O-])c1 + [H] | 115.8 |
| trifluoromethyl | O=C(OCO)c1cccc(C(F)(F)F)c1 | O=C(OCO)c1cc[c]c(C(F)(F)F)c1 + [H] | 114.4 |
| hydroxymethyl | O=C(OCO)c1cccc(CO)c1 | O=C(OCO)c1cc[c]c(CO)c1 + [H] | 113.1 |
| acetamido | CC(=O)Nc1cccc(C(=O)OCO)c1 | CC(=O)Nc1[c]ccc(C(=O)OCO)c1 + [H] | 113.4 |
| bromo | O=C(OCO)c1cccc(Br)c1 | O=C(OCO)c1cc[c]c(Br)c1 + [H] | 114.2 |
| dimethylamino | CN(C)c1cccc(C(=O)OCO)c1 | CN(C)c1[c]ccc(C(=O)OCO)c1 + [H] | 111.3 |
| benzyl | O=C(OCO)c1cccc(Cc2ccccc2)c1 | O=C(OCO)c1cc[c]c(Cc2ccccc2)c1 + [H] | 112.8 |
| carboxy | O=C(O)c1cccc(C(=O)OCO)c1 | O=C(O)c1[c]ccc(C(=O)OCO)c1 + [H] | 114.2 |
| cyclopropyl | O=C(OCO)c1cccc(C2CC2)c1 | O=C(OCO)c1cc[c]c(C2CC2)c1 + [H] | 112.1 |
| ethyl | CCc1cccc(C(=O)OCO)c1 | CCc1[c]ccc(C(=O)OCO)c1 + [H] | 112.7 |
| carbamoyl | NC(=O)c1cccc(C(=O)OCO)c1 | NC(=O)c1[c]ccc(C(=O)OCO)c1 + [H] | 111.7 |
| aminomethyl | NCc1cccc(C(=O)OCO)c1 | NCc1[c]ccc(C(=O)OCO)c1 + [H] | 112.9 |
| methyl | Cc1cccc(C(=O)OCO)c1 | Cc1[c]ccc(C(=O)OCO)c1 + [H] | 112.7 |
| chloro | O=C(OCO)c1cccc(Cl)c1 | O=C(OCO)c1cc[c]c(Cl)c1 + [H] | 114.6 |
| amino | Nc1cccc(C(=O)OCO)c1 | Nc1[c]ccc(C(=O)OCO)c1 + [H] | 113.3 |
| methoxy | COc1cccc(C(=O)OCO)c1 | COc1[c]ccc(C(=O)OCO)c1 + [H] | 113.3 |
| fluoro | O=C(OCO)c1cccc(F)c1 | O=C(OCO)c1cc[c]c(F)c1 + [H] | 115.4 |
| methoxycarbonyl | COC(=O)c1cccc(C(=O)OCO)c1 | COC(=O)c1[c]ccc(C(=O)OCO)c1 + [H] | 115.1 |
| H | O=C(OCO)c1ccccc1 | O=C(OCO)c1cc[c]cc1 + [H] | 112.8 |
| formyl | O=Cc1cccc(C(=O)OCO)c1 | O=Cc1[c]ccc(C(=O)OCO)c1 + [H] | 113.9 |
| isopropyl | CC(C)c1cccc(C(=O)OCO)c1 | CC(C)c1[c]ccc(C(=O)OCO)c1 + [H] | 112.2 |
| tert-butyl | CC(C)(C)c1cccc(C(=O)OCO)c1 | CC(C)(C)c1[c]ccc(C(=O)OCO)c1 + [H] | 111.5 |
| vinyl | C=Cc1cccc(C(=O)OCO)c1 | C=Cc1[c]ccc(C(=O)OCO)c1 + [H] | 112.3 |
| methylsulfonyl | CS(=O)(=O)c1cccc(C(=O)OCO)c1 | CS(=O)(=O)c1[c]ccc(C(=O)OCO)c1 + [H] | 114.7 |
| ethynyl | C#Cc1cccc(C(=O)OCO)c1 | C#Cc1[c]ccc(C(=O)OCO)c1 + [H] | 114.2 |
| cyano | N#Cc1cccc(C(=O)OCO)c1 | N#Cc1[c]ccc(C(=O)OCO)c1 + [H] | 114.8 |
| phenyl | O=C(OCO)c1cccc(-c2ccccc2)c1 | O=C(OCO)c1cc[c]c(-c2ccccc2)c1 + [H] | 112.7 |
| acetoxy | CC(=O)Oc1cccc(C(=O)OCO)c1 | CC(=O)Oc1[c]ccc(C(=O)OCO)c1 + [H] | 113.8 |
| methylthio | CSc1cccc(C(=O)OCO)c1 | CSc1[c]ccc(C(=O)OCO)c1 + [H] | 113.4 |
| mercapto | O=C(OCO)c1cccc(S)c1 | O=C(OCO)c1cc[c]c(S)c1 + [H] | 113.5 |

Proton affinity:

| substituent | molecule | product | proton affinity (kcal/mol) |
| --- | --- | --- | --- |
| mercapto | O=C(S)CCc1ccccc1 | [OH+]=C(S)CCc1ccccc1 | 202.5 |
| acetyl | CC(=O)C(=O)CCc1ccccc1 | CC(=O)C(=[OH+])CCc1ccccc1 | 197.1 |
| methoxy | COC(=O)CCc1ccccc1 | COC(=[OH+])CCc1ccccc1 | 207.0 |
| acetamido | CC(=O)NC(=O)CCc1ccccc1 | CC(=O)NC(=[OH+])CCc1ccccc1 | 216.6 |
| fluoro | O=C(F)CCc1ccccc1 | [OH+]=C(F)CCc1ccccc1 | 186.8 |
| propargyl | C#CCC(=O)CCc1ccccc1 | C#CCC(=[OH+])CCc1ccccc1 | 204.4 |
| H | O=CCCc1ccccc1 | [OH+]=CCCc1ccccc1 | 197.5 |
| 2-furyl | O=C(CCc1ccccc1)c1ccco1 | [OH+]=C(CCc1ccccc1)c1ccco1 | 213.8 |
| chloromethyl | O=C(CCl)CCc1ccccc1 | [OH+]=C(CCl)CCc1ccccc1 | 200.5 |

| substituent | molecule | product | proton affinity (kcal/mol) |
| --- | --- | --- | --- |
| allyl | C=CCC(=O)CC(=O)S | C=CCC(=O)CC(=[OH+])S | 205.4 |
| cyano | N#CC(=O)CC(=O)S | N#CC(=O)CC(=[OH+])S | 188.5 |
| methyl | CC(=O)CC(=O)S | CC(=O)CC(=[OH+])S | 204.1 |
| H | O=CCC(=O)S | O=CCC(=[OH+])S | 197.7 |
| methoxy | COC(=O)CC(=O)S | COC(=O)CC(=[OH+])S | 205.3 |
| chloromethyl | O=C(S)CC(=O)CCl | O=C(CCl)CC(=[OH+])S | 198.4 |